**Conformers (calculated, gas phase, atoms numbered as in the SMILES, hydrogens last, ±0.1 kcal/mol)**

**C=C(/C=C\SC)Oc1ccccc1**

conformer	shape	relative energy (kcal/mol)
1	C1-C2-C3-C4 179°; C3-C4-S5-C6 -179°; C1-C2-O7-C8 2°; C2-O7-C8-C9 -97°	0.00
2	C1-C2-C3-C4 37°; C3-C4-S5-C6 162°; C1-C2-O7-C8 -124°; C2-O7-C8-C9 25°	0.61

**C=C(/C=C\SC)c1ccc(C(F)(F)F)cc1**

conformer	shape	relative energy (kcal/mol)
1	C1-C2-C3-C4 35°; C3-C4-S5-C6 161°; C1-C2-C7-C8 34°; C9-C10-C11-F12 16°	0.00
2	C1-C2-C3-C4 34°; C3-C4-S5-C6 161°; C1-C2-C7-C8 36°; C9-C10-C11-F12 -4°	0.00
3	C1-C2-C3-C4 -158°; C3-C4-S5-C6 165°; C1-C2-C7-C8 52°; C9-C10-C11-F12 -27°	0.35
4	C1-C2-C3-C4 157°; C3-C4-S5-C6 -166°; C1-C2-C7-C8 127°; C9-C10-C11-F12 -24°	0.36
5	C1-C2-C3-C4 180°; C3-C4-S5-C6 180°; C1-C2-C7-C8 90°; C9-C10-C11-F12 31°	1.02

**C=C(/C=C/SC)c1ccc(N)cc1**

conformer	shape	relative energy (kcal/mol)
1	C1-C2-C3-C4 -169°; C3-C4-S5-C6 156°; C1-C2-C7-C8 -126°; C9-C10-N11-H23 27°	0.00
2	C1-C2-C3-C4 -168°; C3-C4-S5-C6 156°; C1-C2-C7-C8 51°; C9-C10-N11-H23 26°	0.07
3	C1-C2-C3-C4 180°; C3-C4-S5-C6 -180°; C1-C2-C7-C8 91°; C9-C10-N11-H23 -156°	0.74
4	C1-C2-C3-C4 180°; C3-C4-S5-C6 -179°; C1-C2-C7-C8 91°; C9-C10-N11-H23 156°	0.85

**C=C(/C=C\SC)c1ccc(N)cc1**

conformer	shape	relative energy (kcal/mol)
1	C1-C2-C3-C4 36°; C3-C4-S5-C6 160°; C1-C2-C7-C8 33°; C9-C10-N11-H23 -157°	0.00
2	C1-C2-C3-C4 -180°; C3-C4-S5-C6 180°; C1-C2-C7-C8 90°; C9-C10-N11-H23 156°	1.30

**C=C(/C=C/SC)c1ccc(OC)cc1**

conformer	shape	relative energy (kcal/mol)
1	C1-C2-C3-C4 -170°; C3-C4-S5-C6 153°; C1-C2-C7-C8 -125°; C9-C10-O11-C12 179°	0.00
2	C1-C2-C3-C4 -168°; C3-C4-S5-C6 160°; C1-C2-C7-C8 52°; C9-C10-O11-C12 0°	0.01
3	C1-C2-C3-C4 170°; C3-C4-S5-C6 -167°; C1-C2-C7-C8 125°; C9-C10-O11-C12 180°	0.05
4	C1-C2-C3-C4 -169°; C3-C4-S5-C6 156°; C1-C2-C7-C8 53°; C9-C10-O11-C12 180°	0.14
5	C1-C2-C3-C4 38°; C3-C4-S5-C6 -150°; C1-C2-C7-C8 29°; C9-C10-O11-C12 178°	1.16

**C=C(/C=C\SC)c1ccc(OC)cc1**

conformer	shape	relative energy (kcal/mol)
1	C1-C2-C3-C4 -34°; C3-C4-S5-C6 -161°; C1-C2-C7-C8 -34°; C9-C10-O11-C12 1°	0.00
2	C1-C2-C3-C4 156°; C3-C4-S5-C6 -165°; C1-C2-C7-C8 -48°; C9-C10-O11-C12 -180°	0.47
3	C1-C2-C3-C4 157°; C3-C4-S5-C6 -164°; C1-C2-C7-C8 -51°; C9-C10-O11-C12 -178°	0.49
4	C1-C2-C3-C4 -157°; C3-C4-S5-C6 165°; C1-C2-C7-C8 51°; C9-C10-O11-C12 -1°	0.51